## Calculated geometry (gas phase, Å, at the energy minimum)

30
C12H13NO4
H -1.05 1.01 -0.87
H 1.02 -2.35 -1.56
C 0.83 -0.86 -0.02
C 2.62 -0.93 -1.64
N 4.40 0.76 -1.57
H -0.86 2.59 0.84
C -1.70 2.14 1.35
C -1.64 -0.97 -0.39
C -2.34 1.09 0.83
H -2.01 2.58 2.29
H -3.30 -0.60 1.75
O -2.29 -1.82 -0.96
C 1.45 -1.46 -1.12
O -0.44 -2.83 0.54
H -3.78 0.97 2.42
H 3.03 1.68 0.50
C 2.57 0.81 0.06
H -4.38 0.44 0.84
C 1.40 0.27 0.56
H 0.92 0.72 1.43
O 4.84 1.78 -1.05
C -0.47 -1.43 0.50
H 3.12 -1.37 -2.48
H -0.65 -1.02 1.50
H -1.18 -3.12 -0.02
C -3.51 0.44 1.51
C 3.16 0.20 -1.04
H -2.74 0.61 -1.22
C -1.93 0.50 -0.49
O 4.92 0.19 -2.52
SMILES: C=C(C)CC(=O)[C@@H](O)c1ccc([N+](=O)[O-])cc1